**Geometry, calculated (isolated molecules, Å, at the energy minimum)**

42
C14H21N5O2
H 3.8199 -0.0100 3.0482
H -0.9934 0.1163 2.8514
H -1.9808 0.9283 -3.0674
C -0.2052 -0.4355 2.3519
C -1.7573 -0.1553 -1.2435
H -4.2644 -0.7879 -2.5918
C 3.5696 -0.3404 2.0414
N 0.3949 -1.0544 -1.9713
H -2.3599 -2.5254 1.2669
C 1.4343 3.0490 -0.0964
H 2.5892 -2.3986 0.5818
H 1.3758 0.6327 3.3409
C -1.9748 -1.5571 0.9387
C 0.2024 2.2359 -0.4399
O 3.7620 0.7921 1.2019
H -2.0273 -0.8172 -3.2682
C 0.5679 0.8969 -1.0208
H 2.0270 2.5461 0.6667
H 0.2429 -2.9144 0.1003
C 1.8079 -1.8539 1.0961
C 2.1495 -0.8206 1.9634
H 2.0640 3.1887 -0.9726
C -2.1753 -1.4680 -0.5808
H -1.6652 -2.2880 -1.0885
H -0.3849 2.7658 -1.1934
C 0.4770 -2.1441 0.8228
O -0.6753 2.1001 0.6651
H -3.2427 -1.5861 -0.7704
C -2.3706 0.0065 -2.6351
C -0.5472 -1.3925 1.3934
H -0.2183 1.5746 1.3313
N -0.2994 -0.0648 -1.3830
C 1.1267 -0.1474 2.6317
H -4.1840 0.6606 -3.3099
N 1.6370 -0.7095 -1.9430
H -2.0540 0.6893 -0.6244
N -3.8222 0.1185 -2.5394
H -2.5900 -0.7950 1.4211
H 4.2533 -1.1477 1.7655
H 1.1145 4.0189 0.2778
N 1.7838 0.5003 -1.3497
H 3.3926 0.5930 0.3312

Structure: C[C@H](O)c1nnnn1[C@@H](CN)CCc1ccc(CO)cc1

23
C11H10FN
H 1.4354 -0.9931 -1.6752
F 2.1859 3.2438 -1.5380
H -1.6475 1.7616 -0.2579
C 1.7584 2.2846 -0.6048
C 0.3090 2.5020 -0.3348
H -2.7746 -3.4774 0.6942
H 0.6380 -0.1315 1.6387
C -1.6826 -1.8187 -0.1282
C 1.1494 -0.0228 -1.2885
H -0.8957 -0.0605 -1.8212
C -0.2964 0.1515 -0.9292
C -2.0203 -2.7224 0.8750
H 2.3494 2.4840 0.2926
H 0.0257 3.4948 -0.0114
C 2.0687 0.9302 -1.1435
H -0.0860 -1.8136 3.3076
N -1.4635 -2.7278 2.0862
C -0.6092 1.5481 -0.4800
H 3.0980 0.7496 -1.4233
C -0.5303 -1.7988 2.3208
C -0.1250 -0.8562 1.3870
H -2.1749 -1.8690 -1.0903
C -0.7118 -0.8582 0.1241

Structure: F[C@@H]1C=C[C@@H](c2ccncc2)C=C1

31
C9H16ClN3OS
N 0.4168 0.5062 -2.7571
H -1.5452 0.0363 1.5211
C -2.0069 -1.8592 0.5174
H -0.6029 3.6031 0.6831
H 2.1515 1.4866 1.5932
C 0.1978 -1.2854 1.4212
H -1.4905 -3.9789 0.2416
C 0.5185 0.6182 -0.3630
C -1.0265 -2.9947 0.2243
C -0.3759 2.8805 -0.0988
C 0.0268 -2.8102 1.3141
H 0.9645 -3.3225 1.1059
H 0.1282 3.4000 -0.9184
H -2.7034 -1.6469 -0.2930
C 1.0764 0.8830 -1.7382
H -2.5927 -2.1031 1.4050
O 1.1068 0.8051 -3.9350
H 1.3409 3.0778 1.8195
H -0.3588 -3.1914 2.2622
C -1.1039 -0.6604 0.8110
H -0.8599 -0.5398 -1.2318
C 1.6012 2.2896 1.1231
H 2.0375 1.3793 -1.8239
N 0.4554 1.8250 0.4733
H 0.5083 0.4885 -4.6151
H -0.5701 -2.8587 -0.7587
H -1.2984 2.4397 -0.4616
S 1.5817 -0.6814 0.4170
H 0.3446 -0.9622 2.4492
N -0.7984 0.0610 -0.4188
Cl 2.8768 3.1148 0.0314

Structure: CN(CCl)[C@]1(/C=N/O)N[C@H]2CCC[C@H]2S1